Vibrations, calculated (isolated molecules, harmonic)

C[C@@H]1OCC[C@@]1(C)C#N, C7H11NO:

Frequencies (harmonic, cm-1): 57, 121, 143, 192, 232, 244, 296, 324, 359, 488, 516, 552, 578, 692, 742, 819, 890, 921, 956, 996, 1007, 1063, 1068, 1134, 1156, 1193, 1208, 1218, 1254, 1285, 1325, 1369, 1390, 1395, 1419, 1431, 1492, 1498, 1502, 1509, 1521, 1540, 2286, 2983, 3049, 3051, 3052, 3078, 3097, 3132, 3133, 3135, 3139, 3145
Zero-point energy: 451 kJ/mol
Entropy at 298.15 K (vibrations below 60 cm^-1 counted as 60): 390.9 J/(mol K)
Rotational constants (GHz): 2.310, 1.498, 1.216

C[C@@H]1OCC[C@]1(C)C#N, C7H11NO:

Frequencies (harmonic, cm-1): 78, 108, 146, 202, 230, 232, 256, 318, 359, 475, 479, 585, 630, 693, 706, 823, 889, 903, 938, 1001, 1038, 1053, 1073, 1135, 1153, 1189, 1203, 1214, 1250, 1294, 1324, 1365, 1392, 1395, 1419, 1428, 1491, 1497, 1499, 1506, 1511, 1538, 2285, 2973, 3046, 3048, 3052, 3064, 3097, 3127, 3129, 3132, 3133, 3141
Zero-point energy: 450 kJ/mol
Entropy at 298.15 K (vibrations below 60 cm^-1 counted as 60): 390.4 J/(mol K)
Rotational constants (GHz): 1.914, 1.628, 1.482